## Electron affinities of radicals, computed (gas phase, 298.15 K, from a machine-learned potential, ±2 kJ/mol)

radical,anion,electron affinity (kJ/mol)
[CH2]C(=O)OC1COC(=O)C1,[CH2-]C(=O)OC1COC(=O)C1,219
CP(C)NC([NH])=S,CP(C)NC([NH-])=S,253